**Bond strengths (computed, gas phase, 298.15 K, some bonds left out, ±0.5 kcal/mol)**

NC(=O)c1cccc(S(=O)(=O)NC[N+](=O)[O-])c1:

bond: radicals formed; bond dissociation enthalpy (kcal/mol)
C-N: [CH2]NS(=O)(=O)c1cccc(C(N)=O)c1 + O=[N+][O-]; 58.6
N-S: NC(=O)c1cccc([S](=O)=O)c1 + [NH]C[N+](=O)[O-]; 75.2
C-S: NC(=O)c1c[c]ccc1 + O=[N+]([O-])CN[S](=O)=O; 88.5
C-N: [NH]S(=O)(=O)c1cccc(C(N)=O)c1 + [CH2][N+](=O)[O-]; 92.1
C-H: NC(=O)c1cccc(S(=O)(=O)N[CH][N+](=O)[O-])c1 + [H] (hydrogen atom); 92.4
C-N: [NH2] (amino radical) + O=[C]c1cccc(S(=O)(=O)NC[N+](=O)[O-])c1; 101.1
C-C: N[C]=O + O=[N+]([O-])CNS(=O)(=O)c1c[c]ccc1; 102.5
N-H: NC(=O)c1cccc(S(=O)(=O)[N]C[N+](=O)[O-])c1 + [H] (hydrogen atom); 110.4
N-H: [NH]C(=O)c1cccc(S(=O)(=O)NC[N+](=O)[O-])c1 + [H] (hydrogen atom); 112.9
C-H: NC(=O)c1[c]c(S(=O)(=O)NC[N+](=O)[O-])ccc1 + [H] (hydrogen atom); 113.4
C-H: NC(=O)c1c[c]cc(S(=O)(=O)NC[N+](=O)[O-])c1 + [H] (hydrogen atom); 113.5
C-H: NC(=O)c1[c]ccc(S(=O)(=O)NC[N+](=O)[O-])c1 + [H] (hydrogen atom); 113.6
C-H: NC(=O)c1cc[c]c(S(=O)(=O)NC[N+](=O)[O-])c1 + [H] (hydrogen atom); 115.1

CC(=O)c1ncncn1:

C-C: [CH3] (methyl radical) + O=[C]c1ncncn1; 86.0
C-C: C[C]=O (acetyl radical) + [c]1ncncn1; 89.3
C-H: [CH2]C(=O)c1ncncn1 + [H] (hydrogen atom); 95.3
C-H: CC(=O)c1n[c]ncn1 + [H] (hydrogen atom); 108.3

CCC(N)C(=O)OCC#N:

C-H: CC[C](N)C(=O)OCC#N + [H] (hydrogen atom); 78.4
C-N: CC[CH]C(=O)OCC#N + [NH2] (amino radical); 80.2
C-C: CC[CH]N + N#CCO[C]=O; 89.3
C-H: CCC(N)C(=O)O[CH]C#N + [H] (hydrogen atom); 90.7
C-C: [CH3] (methyl radical) + [CH2]C(N)C(=O)OCC#N; 90.8
C-H: C[CH]C(N)C(=O)OCC#N + [H] (hydrogen atom); 99.5
C-O: CCC(N)[C]=O + N#CC[O]; 99.8
N-H: CCC([NH])C(=O)OCC#N + [H] (hydrogen atom); 101.3
C-H: [CH2]CC(N)C(=O)OCC#N + [H] (hydrogen atom); 101.9
C-C: [CH2]OC(=O)C(N)CC + [C]#N; 114.5

CC(C)C1C(=O)OCC1CC(=O)O:

C-C: C[CH]C (isopropyl radical) + O=C(O)CC1[CH]C(=O)OC1; 83.5
C-C: CC(C)C1[CH]COC1=O + [CH2]C(=O)O; 84.1
C-C: [CH3] (methyl radical) + C[CH]C1C(=O)OCC1CC(=O)O; 87.4
C-H: CC(C)[C]1C(=O)OCC1CC(=O)O + [H] (hydrogen atom); 92.0
C-C: [CH2]C1COC(=O)C1C(C)C + O=[C]O; 92.3
C-H: CC(C)C1C(=O)OCC1[CH]C(=O)O + [H] (hydrogen atom); 93.5
C-H: C[C](C)C1C(=O)OCC1CC(=O)O + [H] (hydrogen atom); 95.9
C-H: CC(C)C1[C](CC(=O)O)COC1=O + [H] (hydrogen atom); 97.4
C-H: CC(C)C1C(=O)O[CH]C1CC(=O)O + [H] (hydrogen atom); 98.4
C-H: [CH2]C(C)C1C(=O)OCC1CC(=O)O + [H] (hydrogen atom); 100.9
C-O: CC(C)C1C(=O)OCC1C[C]=O + [OH] (hydroxyl radical); 110.0
O-H: CC(C)C1C(=O)OCC1CC([O])=O + [H] (hydrogen atom); 110.9